**Conformers, computed (gas phase, atoms numbered as in the SMILES, hydrogens last, from a machine-learned potential, ±0.4 kJ/mol)**

CC(C)c1nnc(C(=O)O[C@]23CCCCC[C@H]2CCCN3)s1:

| conformer | shape | relative energy (kJ/mol) |
| --- | --- | --- |
| 1 | C1-C2-C4-N5 106°; N6-C7-C8-O9 -177°; C7-C8-O10-C11 -173°; C8-O10-C11-C12 -74°; O10 on C11 axial; C12 on C11 equatorial; C16 on C17 axial; hydrogen bond N21-H···O9 2.26 Å | 0.00 |
| 2 | C1-C2-C4-N5 -58°; N6-C7-C8-O9 -175°; C7-C8-O10-C11 -176°; C8-O10-C11-C12 -71°; O10 on C11 axial; C12 on C11 equatorial; C16 on C17 axial; hydrogen bond N21-H···O9 2.29 Å | 4.36 |
| 3 | C1-C2-C4-N5 -90°; N6-C7-C8-O9 -2°; C7-C8-O10-C11 -177°; C8-O10-C11-C12 -71°; O10 on C11 axial; C12 on C11 equatorial; C16 on C17 axial; hydrogen bond N21-H···O9 2.27 Å | 8.97 |
| 4 | C1-C2-C4-N5 -50°; N6-C7-C8-O9 -180°; C7-C8-O10-C11 -178°; C8-O10-C11-C12 -72°; O10 on C11 axial; C12 on C11 equatorial; C16 on C17 axial; hydrogen bond N21-H···O9 2.29 Å | 9.87 |
| 5 | C1-C2-C4-N5 125°; N6-C7-C8-O9 2°; C7-C8-O10-C11 -176°; C8-O10-C11-C12 -72°; O10 on C11 axial; C12 on C11 equatorial; C16 on C17 axial; hydrogen bond N21-H···O9 2.28 Å | 12.43 |

CC(C)c1nnc(C(=O)O[C@]23CCCCC[C@@H]2CCCN3)s1:

| conformer | shape | relative energy (kJ/mol) |
| --- | --- | --- |
| 1 | C1-C2-C4-N5 121°; N6-C7-C8-O9 -174°; C7-C8-O10-C11 -175°; C8-O10-C11-C12 -70°; hydrogen bond N21-H···O9 2.23 Å | 0.00 |
| 2 | C1-C2-C4-N5 126°; N6-C7-C8-O9 1°; C7-C8-O10-C11 -176°; C8-O10-C11-C12 -69°; hydrogen bond N21-H···O9 2.22 Å | 8.77 |
| 3 | C1-C2-C4-N5 103°; N6-C7-C8-O9 -177°; C7-C8-O10-C11 -169°; C8-O10-C11-C12 -55°; O10 on C11 axial; C12 on C11 equatorial; C16 on C17 equatorial | 10.33 |
| 4 | C1-C2-C4-N5 110°; N6-C7-C8-O9 179°; C7-C8-O10-C11 -172°; C8-O10-C11-C12 -57°; O10 on C11 axial; C12 on C11 equatorial; C16 on C17 equatorial | 13.11 |

CC(C)c1nnc(CC(=O)NC#COC/C=N\O)n1C(C)C:

| conformer | shape | relative energy (kJ/mol) |
| --- | --- | --- |
| 1 | C1-C2-C4-N5 49°; N6-C7-C8-C9 -115°; C7-C8-C9-O10 -105°; C8-C9-N11-C12 -3°; C13-O14-C15-C16 179° | 0.00 |
| 2 | C1-C2-C4-N5 -61°; N6-C7-C8-C9 -101°; C7-C8-C9-O10 -125°; C8-C9-N11-C12 -178°; C13-O14-C15-C16 -180° | 8.14 |
| 3 | C1-C2-C4-N5 -75°; N6-C7-C8-C9 3°; C7-C8-C9-O10 176°; C8-C9-N11-C12 179°; C13-O14-C15-C16 64°; hydrogen bond N11-H···N6 1.85 Å | 8.24 |
| 4 | C1-C2-C4-N5 71°; N6-C7-C8-C9 -101°; C7-C8-C9-O10 -121°; C8-C9-N11-C12 -177°; C13-O14-C15-C16 -179° | 8.90 |
| 5 | C1-C2-C4-N5 -120°; N6-C7-C8-C9 126°; C7-C8-C9-O10 120°; C8-C9-N11-C12 0°; C13-O14-C15-C16 -67° | 9.07 |

CC(C)c1nnc(N)c(CO)c1Sc1nc(C#N)co1:

| conformer | shape | relative energy (kJ/mol) |
| --- | --- | --- |
| 1 | C1-C2-C4-N5 -28°; N6-C7-N8-H28 -12°; C7-C9-C10-O11 -62°; C9-C10-O11-H32 -64°; C9-C12-S13-C14 -71°; hydrogen bond N8-H···O11 2.18 Å; hydrogen bond O11-H···N15 2.12 Å | 0.00 |
| 2 | C1-C2-C4-N5 -115°; N6-C7-N8-H28 -12°; C7-C9-C10-O11 -62°; C9-C10-O11-H32 -65°; C9-C12-S13-C14 -72°; hydrogen bond N8-H···O11 2.17 Å; hydrogen bond O11-H···N15 2.12 Å | 7.47 |
| 3 | C1-C2-C4-N5 52°; N6-C7-N8-H28 11°; C7-C9-C10-O11 59°; C9-C10-O11-H32 66°; C9-C12-S13-C14 114°; hydrogen bond N8-H···O11 2.17 Å | 16.36 |
| 4 | C1-C2-C4-N5 -70°; N6-C7-N8-H28 11°; C7-C9-C10-O11 60°; C9-C10-O11-H32 68°; C9-C12-S13-C14 -105°; hydrogen bond N8-H···O11 2.17 Å | 16.49 |
| 5 | C1-C2-C4-N5 26°; N6-C7-N8-H28 12°; C7-C9-C10-O11 56°; C9-C10-O11-H32 -179°; C9-C12-S13-C14 -72°; hydrogen bond N8-H···O11 2.09 Å | 17.85 |